## Geometry and vibrations of NC[C@]1(CCO)CC[C@@H](C(F)F)C1, C9H17F2NO, computed (gas phase, Å, at the energy minimum)

30
C9H17F2NO
H -2.391 -1.638 1.059
C 0.166 0.276 0.018
C -0.949 0.009 1.038
C -2.265 -2.087 -1.455
H 2.527 3.074 1.659
H -0.642 2.134 -0.641
H 3.307 -0.825 -0.247
C -0.345 -0.484 -1.213
C -1.032 -1.748 -0.664
H 2.949 0.756 -0.312
H -2.081 -2.202 -2.523
O 2.226 2.495 0.958
H 0.590 3.698 0.561
H -1.080 0.137 -1.731
H 0.466 -0.704 -1.905
F -3.216 -1.118 -1.307
F -2.823 -3.245 -1.003
H 1.701 0.045 1.507
C 0.815 2.658 0.810
H 1.013 1.876 -1.158
H 0.304 2.416 1.746
H -1.800 0.656 0.810
H -0.756 -2.114 1.462
H -0.374 -2.613 -0.757
N 2.562 -0.170 -0.439
C -1.344 -1.457 0.823
H 1.314 -1.433 0.635
H -0.644 0.210 2.065
C 0.331 1.760 -0.312
C 1.472 -0.359 0.515

Harmonic vibrations (cm^-1): 30, 57, 82, 129, 148, 153, 190, 225, 239, 256, 270, 296, 314, 329, 370, 419, 478, 520, 540, 593, 647, 684, 748, 817, 849, 864, 880, 915, 945, 974, 988, 997, 1014, 1036, 1072, 1086, 1096, 1110, 1111, 1134, 1172, 1180, 1204, 1213, 1239, 1255, 1274, 1284, 1304, 1318, 1338, 1352, 1355, 1367, 1382, 1397, 1411, 1424, 1432, 1455, 1478, 1490, 1499, 1504, 1516, 1528, 1670, 3002, 3012, 3028, 3033, 3040, 3054, 3064, 3066, 3075, 3078, 3087, 3091, 3112, 3121, 3510, 3593, 3857
Zero-point energy: 690.7 kJ/mol
Entropy at 298.15 K (vibrations below 60 cm^-1 counted as 60): 482.1 J/(mol K)
Rotational constants (GHz): 1.702, 0.398, 0.371